**Conformers of O=S(=O)(NCCO)c1cccc(Br)c1 (computed, gas phase, atoms numbered as in the SMILES, hydrogens last, ±0.004 eV)**

conformer	shape	energy above the lowest (eV)
1	O1-S2-N4-C5 -59°; S2-N4-C5-C6 77°; N4-C5-C6-O7 -82°; C5-C6-O7-H20 69°; O1-S2-C8-C9 29°; hydrogen bond O7-H···O1 1.91 Å	0.000
2	O1-S2-N4-C5 179°; S2-N4-C5-C6 173°; N4-C5-C6-O7 60°; C5-C6-O7-H20 -171°; O1-S2-C8-C9 -27°	0.003
3	O1-S2-N4-C5 171°; S2-N4-C5-C6 77°; N4-C5-C6-O7 -82°; C5-C6-O7-H20 70°; O1-S2-C8-C9 -19°; hydrogen bond O7-H···O3 1.91 Å	0.007
4	O1-S2-N4-C5 -179°; S2-N4-C5-C6 180°; N4-C5-C6-O7 -58°; C5-C6-O7-H20 -76°; O1-S2-C8-C9 27°	0.028
5	O1-S2-N4-C5 -45°; S2-N4-C5-C6 -58°; N4-C5-C6-O7 -48°; C5-C6-O7-H20 87°; O1-S2-C8-C9 135°; hydrogen bond O7-H···O3 2.21 Å	0.048